Electron affinities of radicals, computed (isolated molecules, 298.15 K, ±0.5 kcal/mol):

radical: anion | electron affinity (kcal/mol)
- C=CCC([O])CCC: C=CCC([O-])CCC | 50.4
- C=CCC([O])CF: C=CCC([O-])CF | 56.7
- C=CCC([O])CSC: C=CCC([O-])CSC | 55.2
- C=CCC([O])[Si](C)(C)C: C=CCC([O-])[Si](C)(C)C | 40.4
- C=CCCC([NH])O: C=CCCC([NH-])O | 36.0
- C=CCCC(N)[O]: C=CCCC(N)[O-] | 51.3
- C=CCCC([O])O: C=CCCC([O-])O | 56.9
- C=CCCC([O])OC: C=CCCC([O-])OC | 56.5
- C=CCCC([O])[Si](C)(C)C: C=CCCC([O-])[Si](C)(C)C | 40.9